Calculated positions (Å) and forces (eV/Å, ±0.009), one bond to hydrogen stretched or pressed. Atoms in the order of the SMILES, hydrogens last

molecule	bond	relaxed length (Å)	length (Å)	force on H, away from its neighbour (eV/Å)	energy above the relaxed shape (eV)
C=C(C)/C=C\CC(C)(C)C	C10–H26	1.092	1.419	-4.407	0.978
C#CCC(=O)/C=C\[C@@H](O)CC(C)=O	C8–H19	1.092	0.961	6.285	0.362

# C=C(C)/C=C\CC(C)(C)C

atom	x (Å)	y (Å)	z (Å)	Fx (eV/Å)	Fy (eV/Å)	Fz (eV/Å)
C1	1.591	-3.430	1.126	-0.017	-0.007	-0.013
C2	1.004	-2.222	1.099	0.017	0.005	0.009
C3	1.626	-1.075	1.844	0.012	-0.017	0.022
C4	-0.243	-2.081	0.341	0.000	-0.023	-0.018
C5	-1.023	-1.017	0.083	-0.010	-0.018	-0.006
C6	-0.887	0.424	0.465	0.023	-0.003	0.040
C7	-0.615	1.371	-0.723	-0.392	0.095	0.234
C8	-0.617	2.802	-0.191	0.033	0.030	0.016
C9	0.746	1.064	-1.339	-0.015	-0.051	-0.139
C10	-1.700	1.234	-1.788	-3.077	0.474	1.453
H11	2.510	-3.597	1.668	0.000	0.002	0.000
H12	1.159	-4.272	0.602	0.006	0.008	0.008
H13	1.895	-0.263	1.171	0.002	0.011	-0.007
H14	0.942	-0.673	2.591	0.001	0.002	-0.003
H15	2.529	-1.409	2.353	-0.011	0.004	-0.010
H16	-0.582	-3.021	-0.083	0.003	0.014	0.011
H17	-1.903	-1.235	-0.514	-0.008	0.014	-0.003
H18	-0.108	0.575	1.207	0.010	-0.006	-0.006
H19	-1.828	0.740	0.928	0.007	0.012	-0.036
H20	-0.401	3.513	-0.991	-0.003	-0.011	0.011
H21	-1.588	3.059	0.236	0.000	-0.022	-0.016
H22	0.139	2.930	0.587	0.000	-0.009	-0.020
H23	0.803	0.026	-1.670	0.006	0.011	0.003
H24	1.548	1.234	-0.618	-0.035	0.010	0.007
H25	0.930	1.708	-2.201	0.012	0.001	0.004
H26	-2.990	1.423	-1.227	3.992	-0.592	-1.770
H27	-1.674	0.254	-2.263	-0.284	-0.010	0.120
H28	-1.560	1.985	-2.567	-0.273	0.073	0.107

# C#CCC(=O)/C=C\[C@@H](O)CC(C)=O

atom	x (Å)	y (Å)	z (Å)	Fx (eV/Å)	Fy (eV/Å)	Fz (eV/Å)
C1	-1.569	-4.573	-0.618	-0.028	-0.030	-0.038
C2	-1.051	-3.931	0.260	0.021	0.023	0.036
C3	-0.427	-3.120	1.301	-0.040	0.009	-0.028
C4	-0.078	-1.715	0.815	-0.026	0.029	0.041
O5	-0.444	-0.744	1.449	0.042	-0.008	-0.026
C6	0.740	-1.630	-0.409	0.031	-0.018	0.000
C7	1.363	-0.518	-0.824	-0.015	-0.008	-0.116
C8	1.332	0.838	-0.190	-0.357	0.429	-5.951
O9	2.472	1.525	-0.675	0.106	0.115	-0.056
C10	0.048	1.579	-0.556	-0.022	0.026	-0.130
C11	-0.033	2.942	0.094	0.002	0.005	0.007
C12	-1.375	3.618	0.067	0.014	0.000	-0.027
O13	0.934	3.463	0.614	-0.004	-0.014	-0.001
H14	-2.032	-5.147	-1.382	0.014	0.014	0.017
H15	0.497	-3.600	1.630	0.020	-0.011	0.008
H16	-1.084	-3.019	2.162	0.006	0.002	-0.004
H17	0.864	-2.546	-0.971	0.004	0.005	0.001
H18	1.975	-0.568	-1.717	-0.010	-0.006	-0.005
H19	1.367	0.753	0.767	0.263	-0.524	6.258
H20	2.459	2.381	-0.230	0.016	-0.035	-0.019
H21	-0.826	0.997	-0.265	-0.009	-0.006	0.001
H22	0.003	1.722	-1.640	-0.021	0.010	0.006
H23	-2.061	3.062	0.706	-0.015	-0.005	0.011
H24	-1.288	4.639	0.423	0.001	0.000	0.000
H25	-1.788	3.600	-0.942	0.004	0.000	0.014